**Conformers (computed, isolated molecules, atoms numbered as in the SMILES, hydrogens last, machine-learned potential, ±0.4 kJ/mol)**

CC#C[SiH2]CNC(C)=O

conformer: shape | ΔE (kJ/mol)
1: C3-Si4-C5-N6 46°; Si4-C5-N6-C7 144°; C5-N6-C7-C8 179° | 0.00
2: C3-Si4-C5-N6 47°; Si4-C5-N6-C7 136°; C5-N6-C7-C8 -179° | 0.08
3: C3-Si4-C5-N6 -46°; Si4-C5-N6-C7 -148°; C5-N6-C7-C8 -177° | 0.13
4: C3-Si4-C5-N6 46°; Si4-C5-N6-C7 148°; C5-N6-C7-C8 177° | 0.24
5: C3-Si4-C5-N6 180°; Si4-C5-N6-C7 -98°; C5-N6-C7-C8 176° | 4.27

CC(=O)CC[SiH2]Cc1ccccc1

1: C1-C2-C4-C5 -176°; C2-C4-C5-Si6 59°; C4-C5-Si6-C7 -105°; C5-Si6-C7-C8 -48°; Si6-C7-C8-C9 95° | 0.00
2: C1-C2-C4-C5 -176°; C2-C4-C5-Si6 171°; C4-C5-Si6-C7 -81°; C5-Si6-C7-C8 46°; Si6-C7-C8-C9 81° | 0.00
3: C1-C2-C4-C5 177°; C2-C4-C5-Si6 -83°; C4-C5-Si6-C7 49°; C5-Si6-C7-C8 -69°; Si6-C7-C8-C9 -56° | 0.13
4: C1-C2-C4-C5 -169°; C2-C4-C5-Si6 66°; C4-C5-Si6-C7 62°; C5-Si6-C7-C8 -61°; Si6-C7-C8-C9 -66° | 1.60
5: C1-C2-C4-C5 -91°; C2-C4-C5-Si6 -71°; C4-C5-Si6-C7 78°; C5-Si6-C7-C8 46°; Si6-C7-C8-C9 -110° | 3.84